Conformers, computed (isolated molecules, atoms numbered as in the SMILES, hydrogens last, machine-learned potential, ±0.1 kcal/mol)

CS[C@@H]1CCC[C@@H]1OC(C)=O:

conformer,shape,relative energy (kcal/mol)
1,C1-S2-C3-C4 -73°; C6-C7-O8-C9 173°; C7-O8-C9-C10 176°,0.00
2,C1-S2-C3-C4 61°; C6-C7-O8-C9 167°; C7-O8-C9-C10 174°,0.22
3,C1-S2-C3-C4 -175°; C6-C7-O8-C9 89°; C7-O8-C9-C10 179°,0.27
4,C1-S2-C3-C4 -75°; C6-C7-O8-C9 84°; C7-O8-C9-C10 179°,0.67
5,C1-S2-C3-C4 -166°; C6-C7-O8-C9 76°; C7-O8-C9-C10 -177°,0.81

CS[C@@H]1CCC[C@H]1OC(C)=O:

conformer,shape,relative energy (kcal/mol)
1,C1-S2-C3-C4 -170°; C6-C7-O8-C9 -164°; C7-O8-C9-C10 180°,0.00
2,C1-S2-C3-C4 -171°; C6-C7-O8-C9 -83°; C7-O8-C9-C10 -179°,0.80
3,C1-S2-C3-C4 61°; C6-C7-O8-C9 -82°; C7-O8-C9-C10 -179°,2.01
4,C1-S2-C3-C4 65°; C6-C7-O8-C9 -88°; C7-O8-C9-C10 -178°,2.33
5,C1-S2-C3-C4 -65°; C6-C7-O8-C9 -81°; C7-O8-C9-C10 -179°,2.44

CC(=O)O/C=C\N(C)C[SiH3]:

conformer,shape,relative energy (kcal/mol)
1,C1-C2-O4-C5 180°; C2-O4-C5-C6 171°; C5-C6-N7-C8 -158°; C6-N7-C9-Si10 -68°,0.00
2,C1-C2-O4-C5 180°; C2-O4-C5-C6 -176°; C5-C6-N7-C8 -178°; C6-N7-C9-Si10 122°,0.57
3,C1-C2-O4-C5 178°; C2-O4-C5-C6 177°; C5-C6-N7-C8 -25°; C6-N7-C9-Si10 -150°,1.01
4,C1-C2-O4-C5 -179°; C2-O4-C5-C6 180°; C5-C6-N7-C8 -14°; C6-N7-C9-Si10 74°,1.03
5,C1-C2-O4-C5 177°; C2-O4-C5-C6 176°; C5-C6-N7-C8 -16°; C6-N7-C9-Si10 73°,1.06